Computed conformers (isolated molecules, atoms numbered as in the SMILES, hydrogens last, ±0.1 kcal/mol)

**COC(=O)[C@H]1CS1**

conformer: shape | ΔE (kcal/mol)
1: C1-O2-C3-O4 -1°; O2-C3-C5-C6 169° | 0.00
2: C1-O2-C3-O4 3°; O2-C3-C5-C6 -18° | 0.61
3: C1-O2-C3-O4 -175°; O2-C3-C5-C6 -171° | 7.38

13
COC(=O)[C@H]1CS1 conformer 1, 0.00 kcal/mol
C -0.602 -0.277 -2.362
O -0.509 -0.730 -1.005
C 0.020 0.165 -0.161
O 0.412 1.255 -0.488
C 0.055 -0.383 1.227
C 0.827 0.372 2.238
S -0.963 0.517 2.431
H -1.231 0.607 -2.419
H 0.386 -0.039 -2.746
H -1.041 -1.100 -2.913
H -0.004 -1.459 1.302
H 1.331 -0.196 3.006
H 1.318 1.269 1.889

13
COC(=O)[C@H]1CS1 conformer 2, 0.61 kcal/mol
C -1.788 1.315 -0.258
O -0.845 0.277 0.032
C 0.405 0.544 -0.363
O 0.747 1.583 -0.867
C 1.347 -0.585 -0.108
C 1.010 -1.663 0.852
S 0.945 -2.179 -0.877
H -1.830 1.493 -1.329
H -2.740 0.951 0.109
H -1.505 2.234 0.247
H 2.380 -0.288 -0.209
H 1.823 -2.080 1.427
H 0.052 -1.602 1.345

13
COC(=O)[C@H]1CS1 conformer 3, 7.38 kcal/mol
C 0.166 1.524 1.388
O -0.695 1.564 0.249
C -0.753 0.510 -0.584
O -1.401 0.581 -1.590
C 0.014 -0.720 -0.193
C 0.121 -1.790 -1.203
S 1.658 -0.859 -0.959
H -0.216 0.842 2.145
H 1.179 1.241 1.107
H 0.167 2.533 1.784
H -0.012 -1.006 0.849
H -0.377 -1.609 -2.143
H 0.149 -2.810 -0.850

**CS(=O)(=O)[C@H]1CS1**

1: C1-S2-C5-C6 -138° | 0.00
2: C1-S2-C5-C6 89° | 1.70
3: C1-S2-C5-C6 -46° | 2.20

13
CS(=O)(=O)[C@H]1CS1 conformer 1, 0.00 kcal/mol
C 0.305 0.393 1.883
S -0.678 0.506 0.424
O -2.010 0.080 0.739
O -0.448 1.785 -0.177
C 0.001 -0.746 -0.640
C 0.159 -0.373 -2.065
S 1.711 -0.575 -1.157
H 1.330 0.654 1.639
H -0.121 1.110 2.581
H 0.229 -0.614 2.283
H -0.348 -1.737 -0.382
H -0.075 0.649 -2.327
H -0.056 -1.133 -2.801

13
CS(=O)(=O)[C@H]1CS1 conformer 2, 1.70 kcal/mol
C 1.317 -0.939 0.786
S 0.867 0.009 -0.636
O 1.273 -0.715 -1.801
O 1.295 1.358 -0.424
C -0.906 -0.037 -0.558
C -1.598 1.026 0.213
S -1.748 1.160 -1.584
H 2.404 -0.943 0.807
H 0.940 -1.952 0.676
H 0.923 -0.456 1.676
H -1.297 -1.046 -0.563
H -0.974 1.786 0.662
H -2.496 0.750 0.745

13
CS(=O)(=O)[C@H]1CS1 conformer 3, 2.20 kcal/mol
C 0.277 0.942 1.352
S -0.595 0.999 -0.180
O -1.964 1.310 0.095
O 0.156 1.804 -1.098
C -0.556 -0.658 -0.823
C 0.697 -1.443 -0.832
S -0.589 -2.063 0.289
H 1.299 0.613 1.192
H 0.271 1.974 1.695
H -0.247 0.298 2.050
H -1.211 -0.704 -1.685
H 1.569 -1.020 -0.354
H 0.895 -2.052 -1.702